Reaction energies, calculated (gas phase, 298.15 K, from a machine-learned potential, ±0.8 kcal/mol)

reaction: type | reaction enthalpy (kcal/mol)
C=CC(C)C(=O)NCCc1ccccc1 + [H][H] = CCC(C)C(=O)NCCc1ccccc1: hydrogenation of the C=C bond | -30.4
C=CC(C)C(=O)NCCc1ccccc1 + ClCl = C=CC(C)C(=O)NC(Cl)Cc1ccccc1 + Cl: chlorination of a saturated carbon | -29.2